Computed positions (Å) and forces (eV/Å, ±0.009), one bond to hydrogen stretched or pressed. Atoms in the order of the SMILES, hydrogens last

molecule                             bond     relaxed length (Å)  length (Å)  force on H, away from its neighbour (eV/Å)  energy above the relaxed shape (eV)
COc1ccc(-c2cccs2)[nH]1               C5–H17   1.077               1.292       -4.319                                      0.568
O=C(/C=C(\O)c1ccc(C(F)(F)F)cc1)CCCl  C15–H24  1.078               1.186       -2.846                                      0.170

COc1ccc(-c2cccs2)[nH]1:

21
positions, forces
C -0.269 -1.605 -3.787 0.033 0.018 -0.003
O 0.315 -1.637 -2.494 -0.003 -0.012 -0.013
C -0.137 -0.671 -1.674 -0.002 0.030 0.021
C -1.043 0.350 -1.823 -0.128 0.118 -0.055
C -1.077 1.031 -0.569 -2.236 3.149 0.845
C -0.200 0.408 0.285 -0.050 0.130 0.171
C 0.148 0.675 1.662 0.008 -0.001 0.025
C 1.035 0.008 2.472 -0.024 0.025 -0.006
C 1.112 0.555 3.782 -0.003 -0.004 -0.023
C 0.287 1.628 3.948 0.010 -0.014 -0.009
S -0.589 1.978 2.516 -0.006 0.012 0.008
N 0.370 -0.640 -0.413 -0.010 -0.003 -0.038
H -1.349 -1.729 -3.722 -0.019 -0.002 0.000
H 0.167 -2.430 -4.339 -0.006 0.011 0.005
H -0.040 -0.662 -4.286 -0.008 -0.014 0.006
H -1.610 0.586 -2.705 0.012 -0.010 0.008
H -1.803 2.059 -0.275 2.434 -3.436 -0.961
H 1.614 -0.845 2.149 0.008 -0.012 0.002
H 1.750 0.168 4.560 0.009 -0.001 0.012
H 0.145 2.229 4.829 -0.006 0.004 -0.007
H 1.055 -1.286 -0.068 -0.013 0.015 0.010

O=C(/C=C(\O)c1ccc(C(F)(F)F)cc1)CCCl:

28
positions, forces
O -1.438 0.394 -3.154 -0.001 0.001 -0.002
C -1.845 -0.223 -2.160 0.006 0.003 -0.007
C -1.100 -0.274 -0.926 0.000 0.005 0.020
C 0.097 0.372 -0.810 -0.008 -0.006 -0.028
O 0.626 1.050 -1.819 -0.044 -0.003 -0.026
C 0.922 0.371 0.411 0.019 0.027 -0.075
C 0.385 0.028 1.653 0.038 0.006 -0.002
C 1.183 0.029 2.788 -0.033 -0.017 0.006
C 2.526 0.372 2.685 0.003 0.008 -0.025
C 3.395 0.414 3.907 0.010 -0.017 0.007
F 3.552 1.667 4.355 -0.005 0.001 -0.003
F 4.619 -0.064 3.658 0.005 0.006 -0.005
F 2.884 -0.302 4.912 -0.007 0.007 -0.003
C 3.071 0.723 1.454 0.045 0.021 -0.057
C 2.270 0.727 0.322 1.047 0.671 -2.333
C -3.160 -0.962 -2.216 -0.011 0.003 -0.008
C -3.859 -0.775 -3.544 0.028 -0.005 -0.005
Cl -5.401 -1.674 -3.551 -0.013 -0.006 0.002
H -1.491 -0.846 -0.101 0.008 0.002 -0.011
H -0.015 0.966 -2.573 0.005 -0.004 0.016
H -0.661 -0.222 1.744 0.007 0.007 0.001
H 0.765 -0.236 3.748 0.002 0.004 -0.005
H 4.116 0.988 1.382 0.003 -0.003 0.006
H 2.723 1.026 -0.733 -1.094 -0.718 2.527
H -3.794 -0.615 -1.398 0.002 -0.006 -0.002
H -2.971 -2.021 -2.030 -0.003 0.004 0.005
H -3.262 -1.152 -4.367 -0.006 0.002 0.007
H -4.093 0.267 -3.730 -0.003 0.005 0.000